Calculated bond strengths (isolated molecules, 298.15 K, from a machine-learned potential, ±0.5 kcal/mol)

**O=NOCC=CCF**

{"bond": "N-O", "radicals_formed": "[N]=O + [O]CC=CCF", "bond_dissociation_enthalpy_kcal_per_mol": 41.3}
{"bond": "C-O", "radicals_formed": "[O]N=O + [CH2]C=CCF", "bond_dissociation_enthalpy_kcal_per_mol": 44.9}
{"bond": "C-H", "radicals_formed": "O=NO[CH]C=CCF + [H] (hydrogen atom)", "bond_dissociation_enthalpy_kcal_per_mol": 82.8}
{"bond": "C-H", "radicals_formed": "O=NOCC=C[CH]F + [H] (hydrogen atom)", "bond_dissociation_enthalpy_kcal_per_mol": 84.7}
{"bond": "C-F", "radicals_formed": "[CH2]C=CCON=O + [F] (fluorine atom)", "bond_dissociation_enthalpy_kcal_per_mol": 97.6}
{"bond": "C-C", "radicals_formed": "[CH2]ON=O + [CH]=CCF", "bond_dissociation_enthalpy_kcal_per_mol": 99.2}
{"bond": "C-C", "radicals_formed": "[CH]=CCON=O + [CH2]F", "bond_dissociation_enthalpy_kcal_per_mol": 103.2}
{"bond": "C-H", "radicals_formed": "O=NOC[C]=CCF + [H] (hydrogen atom)", "bond_dissociation_enthalpy_kcal_per_mol": 110.7}
{"bond": "C-H", "radicals_formed": "O=NOCC=[C]CF + [H] (hydrogen atom)", "bond_dissociation_enthalpy_kcal_per_mol": 111.2}

**O=[N+]([O-])CC=CCBr**

{"bond": "C-N", "radicals_formed": "O=[N+][O-] + [CH2]C=CCBr", "bond_dissociation_enthalpy_kcal_per_mol": 44.5}
{"bond": "C-Br", "radicals_formed": "[CH2]C=CC[N+](=O)[O-] + [Br] (bromine atom)", "bond_dissociation_enthalpy_kcal_per_mol": 55.7}
{"bond": "C-H", "radicals_formed": "O=[N+]([O-])[CH]C=CCBr + [H] (hydrogen atom)", "bond_dissociation_enthalpy_kcal_per_mol": 85.1}
{"bond": "C-H", "radicals_formed": "O=[N+]([O-])CC=C[CH]Br + [H] (hydrogen atom)", "bond_dissociation_enthalpy_kcal_per_mol": 85.7}
{"bond": "C-C", "radicals_formed": "[CH2][N+](=O)[O-] + [CH]=CCBr", "bond_dissociation_enthalpy_kcal_per_mol": 101.1}
{"bond": "C-C", "radicals_formed": "[CH]=CC[N+](=O)[O-] + [CH2]Br", "bond_dissociation_enthalpy_kcal_per_mol": 101.4}
{"bond": "C-H", "radicals_formed": "O=[N+]([O-])CC=[C]CBr + [H] (hydrogen atom)", "bond_dissociation_enthalpy_kcal_per_mol": 109.0}
{"bond": "C-H", "radicals_formed": "O=[N+]([O-])C[C]=CCBr + [H] (hydrogen atom)", "bond_dissociation_enthalpy_kcal_per_mol": 111.5}

**O=[N+]([O-])CC=CCCO**

{"bond": "C-N", "radicals_formed": "O=[N+][O-] + [CH2]C=CCCO", "bond_dissociation_enthalpy_kcal_per_mol": 47.0}
{"bond": "C-C", "radicals_formed": "[CH2]C=CC[N+](=O)[O-] + [CH2]O", "bond_dissociation_enthalpy_kcal_per_mol": 73.6}
{"bond": "C-H", "radicals_formed": "O=[N+]([O-])[CH]C=CCCO + [H] (hydrogen atom)", "bond_dissociation_enthalpy_kcal_per_mol": 84.4}
{"bond": "C-H", "radicals_formed": "O=[N+]([O-])CC=C[CH]CO + [H] (hydrogen atom)", "bond_dissociation_enthalpy_kcal_per_mol": 88.1}
{"bond": "C-H", "radicals_formed": "O=[N+]([O-])CC=CC[CH]O + [H] (hydrogen atom)", "bond_dissociation_enthalpy_kcal_per_mol": 94.7}
{"bond": "C-O", "radicals_formed": "[CH2]CC=CC[N+](=O)[O-] + [OH] (hydroxyl radical)", "bond_dissociation_enthalpy_kcal_per_mol": 95.8}
{"bond": "C-C", "radicals_formed": "[CH2][N+](=O)[O-] + [CH]=CCCO", "bond_dissociation_enthalpy_kcal_per_mol": 101.7}
{"bond": "C-C", "radicals_formed": "[CH]=CC[N+](=O)[O-] + [CH2]CO", "bond_dissociation_enthalpy_kcal_per_mol": 103.7}
{"bond": "O-H", "radicals_formed": "[O]CCC=CC[N+](=O)[O-] + [H] (hydrogen atom)", "bond_dissociation_enthalpy_kcal_per_mol": 106.5}
{"bond": "C-H", "radicals_formed": "O=[N+]([O-])CC=[C]CCO + [H] (hydrogen atom)", "bond_dissociation_enthalpy_kcal_per_mol": 107.6}
{"bond": "C-H", "radicals_formed": "O=[N+]([O-])C[C]=CCCO + [H] (hydrogen atom)", "bond_dissociation_enthalpy_kcal_per_mol": 110.0}

**O=[N+]([O-])CC=CCCl**

{"bond": "C-N", "radicals_formed": "O=[N+][O-] + [CH2]C=CCCl", "bond_dissociation_enthalpy_kcal_per_mol": 45.1}
{"bond": "C-Cl", "radicals_formed": "[CH2]C=CC[N+](=O)[O-] + [Cl] (chlorine atom)", "bond_dissociation_enthalpy_kcal_per_mol": 68.9}
{"bond": "C-H", "radicals_formed": "O=[N+]([O-])[CH]C=CCCl + [H] (hydrogen atom)", "bond_dissociation_enthalpy_kcal_per_mol": 83.9}
{"bond": "C-H", "radicals_formed": "O=[N+]([O-])CC=C[CH]Cl + [H] (hydrogen atom)", "bond_dissociation_enthalpy_kcal_per_mol": 84.0}
{"bond": "C-C", "radicals_formed": "[CH]=CC[N+](=O)[O-] + [CH2]Cl", "bond_dissociation_enthalpy_kcal_per_mol": 99.7}
{"bond": "C-C", "radicals_formed": "[CH2][N+](=O)[O-] + [CH]=CCCl", "bond_dissociation_enthalpy_kcal_per_mol": 100.9}
{"bond": "C-H", "radicals_formed": "O=[N+]([O-])CC=[C]CCl + [H] (hydrogen atom)", "bond_dissociation_enthalpy_kcal_per_mol": 109.1}
{"bond": "C-H", "radicals_formed": "O=[N+]([O-])C[C]=CCCl + [H] (hydrogen atom)", "bond_dissociation_enthalpy_kcal_per_mol": 111.4}

**O=[N+]([O-])CC=CCS**

{"bond": "C-N", "radicals_formed": "O=[N+][O-] + [CH2]C=CCS", "bond_dissociation_enthalpy_kcal_per_mol": 45.6}
{"bond": "C-S", "radicals_formed": "[CH2]C=CC[N+](=O)[O-] + [SH] (sulfanyl radical)", "bond_dissociation_enthalpy_kcal_per_mol": 60.3}
{"bond": "C-H", "radicals_formed": "O=[N+]([O-])CC=C[CH]S + [H] (hydrogen atom)", "bond_dissociation_enthalpy_kcal_per_mol": 82.2}
{"bond": "C-H", "radicals_formed": "O=[N+]([O-])[CH]C=CCS + [H] (hydrogen atom)", "bond_dissociation_enthalpy_kcal_per_mol": 83.3}
{"bond": "S-H", "radicals_formed": "O=[N+]([O-])CC=CC[S] + [H] (hydrogen atom)", "bond_dissociation_enthalpy_kcal_per_mol": 87.8}
{"bond": "C-C", "radicals_formed": "[CH]=CC[N+](=O)[O-] + [CH2]S", "bond_dissociation_enthalpy_kcal_per_mol": 95.9}
{"bond": "C-C", "radicals_formed": "[CH2][N+](=O)[O-] + [CH]=CCS", "bond_dissociation_enthalpy_kcal_per_mol": 101.1}
{"bond": "C-H", "radicals_formed": "O=[N+]([O-])CC=[C]CS + [H] (hydrogen atom)", "bond_dissociation_enthalpy_kcal_per_mol": 108.5}
{"bond": "C-H", "radicals_formed": "O=[N+]([O-])C[C]=CCS + [H] (hydrogen atom)", "bond_dissociation_enthalpy_kcal_per_mol": 111.1}

**O=[N+]([O-])NCC=CCF**

{"bond": "N-N", "radicals_formed": "O=[N+][O-] + [NH]CC=CCF", "bond_dissociation_enthalpy_kcal_per_mol": 50.1}
{"bond": "C-N", "radicals_formed": "[NH][N+](=O)[O-] + [CH2]C=CCF", "bond_dissociation_enthalpy_kcal_per_mol": 75.9}
{"bond": "C-H", "radicals_formed": "O=[N+]([O-])N[CH]C=CCF + [H] (hydrogen atom)", "bond_dissociation_enthalpy_kcal_per_mol": 81.9}
{"bond": "C-H", "radicals_formed": "O=[N+]([O-])NCC=C[CH]F + [H] (hydrogen atom)", "bond_dissociation_enthalpy_kcal_per_mol": 84.6}
{"bond": "C-C", "radicals_formed": "[CH2]N[N+](=O)[O-] + [CH]=CCF", "bond_dissociation_enthalpy_kcal_per_mol": 95.4}
{"bond": "C-F", "radicals_formed": "[CH2]C=CCN[N+](=O)[O-] + [F] (fluorine atom)", "bond_dissociation_enthalpy_kcal_per_mol": 97.1}
{"bond": "N-H", "radicals_formed": "O=[N+]([O-])[N]CC=CCF + [H] (hydrogen atom)", "bond_dissociation_enthalpy_kcal_per_mol": 100.6}
{"bond": "C-C", "radicals_formed": "[CH]=CCN[N+](=O)[O-] + [CH2]F", "bond_dissociation_enthalpy_kcal_per_mol": 102.3}
{"bond": "C-H", "radicals_formed": "O=[N+]([O-])NC[C]=CCF + [H] (hydrogen atom)", "bond_dissociation_enthalpy_kcal_per_mol": 109.7}
{"bond": "C-H", "radicals_formed": "O=[N+]([O-])NCC=[C]CF + [H] (hydrogen atom)", "bond_dissociation_enthalpy_kcal_per_mol": 110.0}